## Enthalpies of homolysis, computed (gas phase, 298.15 K, machine-learned potential, ±0.5 kcal/mol)

### CCC(Br)S(C)=O

bond	radicals formed	enthalpy of homolysis (kcal/mol)
C-C	methyl radical, [CH3] + [CH2]C(Br)S(C)=O	89.6
C-C	ethyl radical, [CH2]C + CS(=O)[CH]Br	89.7
C-Br	CC[CH]S(C)=O + bromine atom, [Br]	68.8
C-S	CC[CH]Br + C[S]=O	52.2
C-S	CCC(Br)[S]=O + methyl radical, [CH3]	55.0
C-H	[CH2]CC(Br)S(C)=O + hydrogen atom, [H]	102.1
C-H	C[CH]C(Br)S(C)=O + hydrogen atom, [H]	97.3
C-H	CC[C](Br)S(C)=O + hydrogen atom, [H]	96.0
C-H	[CH2]S(=O)C(Br)CC + hydrogen atom, [H]	101.7

### OCc1cc2ccc(C3CC3)cc2o1

bond	radicals formed	enthalpy of homolysis (kcal/mol)
C-O	hydroxyl radical, [OH] + [CH2]c1cc2ccc(C3CC3)cc2o1	76.7
C-C	[CH2]O + [c]1cc2ccc(C3CC3)cc2o1	108.0
C-C	OCc1cc2cc[c]cc2o1 + [CH]1CC1	112.7
O-H	[O]Cc1cc2ccc(C3CC3)cc2o1 + hydrogen atom, [H]	106.8
C-H	O[CH]c1cc2ccc(C3CC3)cc2o1 + hydrogen atom, [H]	79.7
C-H	OCc1[c]c2ccc(C3CC3)cc2o1 + hydrogen atom, [H]	120.1
C-H	OCc1cc2[c]cc(C3CC3)cc2o1 + hydrogen atom, [H]	113.3
C-H	OCc1cc2c[c]c(C3CC3)cc2o1 + hydrogen atom, [H]	112.6
C-H	OCc1cc2ccc([C]3CC3)cc2o1 + hydrogen atom, [H]	96.7
C-H	OCc1cc2ccc(C3[CH]C3)cc2o1 + hydrogen atom, [H]	108.8
C-H	OCc1cc2ccc(C3CC3)[c]c2o1 + hydrogen atom, [H]	114.6

### COc1ccc(-c2cc(C(F)(F)F)n[nH]2)cc1

bond	radicals formed	enthalpy of homolysis (kcal/mol)
C-O	methyl radical, [CH3] + [O]c1ccc(-c2cc(C(F)(F)F)n[nH]2)cc1	64.1
C-O	methoxy radical, C[O] + FC(F)(F)c1cc(-c2cc[c]cc2)[nH]n1	102.6
C-C	COc1cc[c]cc1 + FC(F)(F)c1c[c][nH]n1	127.9
C-C	COc1ccc(-c2c[c]n[nH]2)cc1 + F[C](F)F	114.0
C-F	COc1ccc(-c2cc([C](F)F)n[nH]2)cc1 + fluorine atom, [F]	121.3
C-H	[CH2]Oc1ccc(-c2cc(C(F)(F)F)n[nH]2)cc1 + hydrogen atom, [H]	98.0
C-H	COc1[c]cc(-c2cc(C(F)(F)F)n[nH]2)cc1 + hydrogen atom, [H]	112.9
C-H	COc1c[c]c(-c2cc(C(F)(F)F)n[nH]2)cc1 + hydrogen atom, [H]	111.8
C-H	COc1ccc(-c2[c]c(C(F)(F)F)n[nH]2)cc1 + hydrogen atom, [H]	121.7
N-H	COc1ccc(C2=CC(C(F)(F)F)=N[N]2)cc1 + hydrogen atom, [H]	99.0

### O=C(O)c1c[nH]c(C2CC2)n1

bond	radicals formed	enthalpy of homolysis (kcal/mol)
C-O	O=[C]c1c[nH]c(C2CC2)n1 + hydroxyl radical, [OH]	111.0
C-C	O=[C]O + [c]1c[nH]c(C2CC2)n1	113.5
C-C	O=C(O)c1c[nH][c]n1 + [CH]1CC1	121.2
O-H	[O]C(=O)c1c[nH]c(C2CC2)n1 + hydrogen atom, [H]	111.0
C-H	O=C(O)c1[c][nH]c(C2CC2)n1 + hydrogen atom, [H]	122.4
N-H	O=C(O)C1=C[N]C(C2CC2)=N1 + hydrogen atom, [H]	93.2
C-H	O=C(O)c1c[nH]c([C]2CC2)n1 + hydrogen atom, [H]	100.2
C-H	O=C(O)c1c[nH]c(C2[CH]C2)n1 + hydrogen atom, [H]	109.0

### O=C(O)n1ncnn1

bond	radicals formed	enthalpy of homolysis (kcal/mol)
C-O	O=[C]n1ncnn1 + hydroxyl radical, [OH]	111.4
C-N	O=[C]O + C1=N[N]N=N1	98.0
O-H	[O]C(=O)n1ncnn1 + hydrogen atom, [H]	112.9
C-H	O=C(O)n1n[c]nn1 + hydrogen atom, [H]	122.4

### O=C(O)C=CC(=O)CCF

bond	radicals formed	enthalpy of homolysis (kcal/mol)
C-O	O=[C]C=CC(=O)CCF + hydroxyl radical, [OH]	109.6
C-C	O=[C]O + [CH]=CC(=O)CCF	102.7
C-C	[CH]=CC(=O)O + O=[C]CCF	96.1
C-C	O=[C]C=CC(=O)O + [CH2]CF	73.8
C-C	[CH2]C(=O)C=CC(=O)O + [CH2]F	84.8
C-F	[CH2]CC(=O)C=CC(=O)O + fluorine atom, [F]	111.8
O-H	[O]C(=O)C=CC(=O)CCF + hydrogen atom, [H]	110.5
C-H	O=C(O)[C]=CC(=O)CCF + hydrogen atom, [H]	112.2
C-H	O=C(O)C=[C]C(=O)CCF + hydrogen atom, [H]	109.6
C-H	O=C(O)C=CC(=O)[CH]CF + hydrogen atom, [H]	92.4
C-H	O=C(O)C=CC(=O)C[CH]F + hydrogen atom, [H]	100.2

### CS(=O)CCCCO

bond	radicals formed	enthalpy of homolysis (kcal/mol)
C-S	methyl radical, [CH3] + O=[S]CCCCO	55.9
C-S	C[S]=O + [CH2]CCCO	57.7
C-C	[CH2]S(C)=O + [CH2]CCO	92.9
C-C	[CH2]CS(C)=O + [CH2]CO	91.1
C-C	[CH2]CCS(C)=O + [CH2]O	89.5
C-O	[CH2]CCCS(C)=O + hydroxyl radical, [OH]	97.1
C-H	[CH2]S(=O)CCCCO + hydrogen atom, [H]	101.7
C-H	CS(=O)[CH]CCCO + hydrogen atom, [H]	96.6
C-H	CS(=O)C[CH]CCO + hydrogen atom, [H]	95.6
C-H	CS(=O)CC[CH]CO + hydrogen atom, [H]	99.0
C-H	CS(=O)CCC[CH]O + hydrogen atom, [H]	92.5
O-H	CS(=O)CCCC[O] + hydrogen atom, [H]	107.6